**Enthalpies of isomers of C11H11BN4O4 (calculated, gas phase, 298.15 K, ±0.3 kcal/mol)**

isomer: relative enthalpy (kcal/mol)
O=C(Nc1ccccc1)OB(O)c1[nH]ncc1/C=N\O: 1.2
O=C(Nc1ccccc1)OB(O)c1[nH]ncc1/C=N/O: 0.0